## Bond strengths of CCc1ccc(C#N)cc1N=C(Cl)c1cnsn1 (calculated, isolated molecules, 298.15 K, machine-learned potential, ±3 kJ/mol)

bond,radicals formed,bond dissociation enthalpy (kJ/mol)
C-C,[CH3] + [CH2]c1ccc(C#N)cc1N=C(Cl)c1cnsn1,324
C-C,[CH2]C + N#Cc1cc[c]c(N=C(Cl)c2cnsn2)c1,444
C-C,CCc1cc[c]cc1N=C(Cl)c1cnsn1 + [C]#N,560
C-N,CCc1[c]cc(C#N)cc1 + [N]=C(Cl)c1cnsn1,411
C-Cl,CCc1ccc(C#N)cc1N=[C]c1cnsn1 + [Cl],358
C-C,CCc1ccc(C#N)cc1N=[C]Cl + [c]1cnsn1,445
C-H,[CH2]Cc1ccc(C#N)cc1N=C(Cl)c1cnsn1 + [H],428
C-H,C[CH]c1ccc(C#N)cc1N=C(Cl)c1cnsn1 + [H],364
C-H,CCc1[c]cc(C#N)cc1N=C(Cl)c1cnsn1 + [H],474
C-H,CCc1c[c]c(C#N)cc1N=C(Cl)c1cnsn1 + [H],481
C-H,CCc1ccc(C#N)[c]c1N=C(Cl)c1cnsn1 + [H],480
C-H,CCc1ccc(C#N)cc1N=C(Cl)c1[c]nsn1 + [H],478